Bond lengths and angles (computed, isolated molecules, atoms numbered as in the SMILES, hydrogens last)

**C=C[C@H](S/C=C\C(F)(F)F)C(C)=O**

| bond | length (Å) |
| --- | --- |
| C1=C2 | 1.331 |
| C2-C3 | 1.491 |
| C3-S4 | 1.835 |
| S4-C5 | 1.745 |
| C5=C6 | 1.336 |
| C6-C7 | 1.487 |
| C7-F8 | 1.341 |
| C7-F9 | 1.337 |
| C7-F10 | 1.341 |
| C3-C11 | 1.523 |
| C11-C12 | 1.502 |
| C11=O13 | 1.212 |

| angle | value (degrees) |
| --- | --- |
| C1-C2-C3 | 122.9 |
| C2-C3-S4 | 113.1 |
| C2-C3-C11 | 113.5 |
| S4-C3-C11 | 107.3 |
| C3-S4-C5 | 99.9 |
| S4-C5-C6 | 127.8 |
| C5-C6-C7 | 126.6 |
| C6-C7-F8 | 111.1 |
| C6-C7-F9 | 113.0 |
| C6-C7-F10 | 111.4 |
| F8-C7-F9 | 107.2 |
| F8-C7-F10 | 106.5 |
| F9-C7-F10 | 107.2 |
| C3-C11-C12 | 116.5 |

**C=C[C@H](S/C=C\C(F)(F)F)C(F)F**

| bond | length (Å) |
| --- | --- |
| C1=C2 | 1.332 |
| C2-C3 | 1.492 |
| C3-S4 | 1.829 |
| S4-C5 | 1.742 |
| C5=C6 | 1.336 |
| C6-C7 | 1.487 |
| C7-F8 | 1.341 |
| C7-F9 | 1.340 |
| C7-F10 | 1.336 |
| C3-C11 | 1.518 |
| C11-F12 | 1.356 |
| C11-F13 | 1.354 |

| angle | value (degrees) |
| --- | --- |
| C1-C2-C3 | 122.7 |
| C2-C3-S4 | 112.1 |
| C2-C3-C11 | 112.8 |
| S4-C3-C11 | 106.2 |
| C3-S4-C5 | 97.8 |
| S4-C5-C6 | 128.2 |
| C5-C6-C7 | 126.5 |
| C6-C7-F8 | 111.2 |
| C6-C7-F9 | 111.1 |
| C6-C7-F10 | 113.0 |
| F8-C7-F9 | 106.6 |
| F8-C7-F10 | 107.3 |
| F9-C7-F10 | 107.3 |
| C3-C11-F12 | 110.4 |

**C=C[C@H](S/C=C/C(F)(F)F)P(C)C**

| bond | length (Å) |
| --- | --- |
| C1=C2 | 1.334 |
| C2-C3 | 1.490 |
| C3-S4 | 1.823 |
| S4-C5 | 1.740 |
| C5=C6 | 1.334 |
| C6-C7 | 1.487 |
| C7-F8 | 1.342 |
| C7-F9 | 1.337 |
| C7-F10 | 1.342 |
| C3-P11 | 1.867 |
| P11-C12 | 1.836 |
| P11-C13 | 1.835 |

| angle | value (degrees) |
| --- | --- |
| C1-C2-C3 | 123.5 |
| C2-C3-S4 | 110.9 |
| C2-C3-P11 | 110.9 |
| S4-C3-P11 | 106.2 |
| C3-S4-C5 | 100.1 |
| S4-C5-C6 | 123.1 |
| C5-C6-C7 | 121.8 |
| C6-C7-F8 | 111.6 |
| C6-C7-F9 | 112.9 |
| C6-C7-F10 | 111.3 |
| F8-C7-F9 | 107.2 |
| F8-C7-F10 | 106.4 |
| F9-C7-F10 | 107.2 |
| C3-P11-C12 | 99.0 |

**C=C[C@H](S/C=C\C(F)(F)F)P(C)C**

| bond | length (Å) |
| --- | --- |
| C1=C2 | 1.335 |
| C2-C3 | 1.487 |
| C3-S4 | 1.820 |
| S4-C5 | 1.743 |
| C5=C6 | 1.337 |
| C6-C7 | 1.486 |
| C7-F8 | 1.342 |
| C7-F9 | 1.343 |
| C7-F10 | 1.335 |
| C3-P11 | 1.876 |
| P11-C12 | 1.834 |
| P11-C13 | 1.836 |

| angle | value (degrees) |
| --- | --- |
| C1-C2-C3 | 123.8 |
| C2-C3-S4 | 112.5 |
| C2-C3-P11 | 115.4 |
| S4-C3-P11 | 104.8 |
| C3-S4-C5 | 99.6 |
| S4-C5-C6 | 128.6 |
| C5-C6-C7 | 126.6 |
| C6-C7-F8 | 111.2 |
| C6-C7-F9 | 111.3 |
| C6-C7-F10 | 113.1 |
| F8-C7-F9 | 106.3 |
| F8-C7-F10 | 107.3 |
| F9-C7-F10 | 107.2 |
| C3-P11-C12 | 98.5 |

**C=C[C@H](S/C=C/C(F)(F)F)S(C)(=O)=O**

| bond | length (Å) |
| --- | --- |
| C1=C2 | 1.331 |
| C2-C3 | 1.495 |
| C3-S4 | 1.812 |
| S4-C5 | 1.749 |
| C5=C6 | 1.332 |
| C6-C7 | 1.490 |
| C7-F8 | 1.333 |
| C7-F9 | 1.341 |
| C7-F10 | 1.340 |
| C3-S11 | 1.812 |
| S11-C12 | 1.766 |
| S11=O13 | 1.432 |
| S11=O14 | 1.436 |

| angle | value (degrees) |
| --- | --- |
| C1-C2-C3 | 122.5 |
| C2-C3-S4 | 114.0 |
| C2-C3-S11 | 108.5 |
| S4-C3-S11 | 113.4 |
| C3-S4-C5 | 102.2 |
| S4-C5-C6 | 120.8 |
| C5-C6-C7 | 121.9 |
| C6-C7-F8 | 112.9 |
| C6-C7-F9 | 111.2 |
| C6-C7-F10 | 110.9 |
| F8-C7-F9 | 107.4 |
| F8-C7-F10 | 107.5 |
| F9-C7-F10 | 106.6 |
| C3-S11-C12 | 105.0 |

**C=C[C@H](S/C=C/C(F)(F)F)c1ccc(Cl)cc1**

| bond | length (Å) |
| --- | --- |
| C1=C2 | 1.330 |
| C2-C3 | 1.505 |
| C3-S4 | 1.819 |
| S4-C5 | 1.734 |
| C5=C6 | 1.335 |
| C6-C7 | 1.487 |
| C7-F8 | 1.336 |
| C7-F9 | 1.342 |
| C7-F10 | 1.342 |
| C3-C11 | 1.512 |
| C11:C12 | 1.393 |
| C12:C13 | 1.389 |
| C13:C14 | 1.389 |
| C14-Cl15 | 1.730 |
| C14:C16 | 1.388 |
| C16:C17 | 1.390 |
| C17:C11 | 1.393 |

| angle | value (degrees) |
| --- | --- |
| C1-C2-C3 | 126.6 |
| C2-C3-S4 | 115.5 |
| C2-C3-C11 | 112.0 |
| S4-C3-C11 | 105.9 |
| C3-S4-C5 | 103.6 |
| S4-C5-C6 | 128.7 |
| C5-C6-C7 | 121.5 |
| C6-C7-F8 | 113.1 |
| C6-C7-F9 | 111.4 |
| C6-C7-F10 | 111.4 |
| F8-C7-F9 | 107.2 |
| F8-C7-F10 | 107.2 |
| F9-C7-F10 | 106.3 |
| C3-C11-C12 | 120.2 |